Heats of reaction, calculated (gas phase, 298.15 K, machine-learned potential, ±0.6 kcal/mol):

reaction,type,ΔH (kcal/mol),Gibbs energy of reaction (kcal/mol)
CN(C)c1nc(C2CC2)co1 + [H][H] → CCCc1coc(N(C)C)n1,opening of the three-membered ring with hydrogen,-35.2,-27.7